Relaxed molecules, calculated positions (Å). Atoms in no particular order

atom x y z
C1 1.268 2.188 1.531
C2 -2.567 -1.244 0.990
H3 0.734 4.265 1.484
F4 -2.095 0.768 2.087
C5 0.350 2.090 -1.088
H6 -1.942 0.624 0.090
C7 1.318 0.985 0.830
H8 -0.001 2.027 -2.108
H9 -2.171 -3.166 0.295
C10 -2.117 -2.106 0.074
H11 1.628 2.218 2.549
H12 -1.541 -0.703 -1.471
H13 -3.587 0.626 0.759
O14 -0.159 -2.238 -1.322
C15 0.769 3.337 0.934
C16 0.319 3.284 -0.383
C17 3.191 -1.635 -0.806
H18 -2.031 -2.293 -2.050
C19 -2.574 0.244 0.890
C20 0.842 0.938 -0.477
H21 1.946 -3.190 -0.120
H22 1.738 0.104 1.295
H23 -2.983 -1.631 1.913
C24 -1.508 -1.770 -1.251
H25 -0.066 4.174 -0.861
H26 4.106 -2.199 -0.705
H27 0.300 -1.263 0.418
H28 3.256 -0.623 -1.179
C29 0.716 -1.446 -0.582
C30 2.019 -2.174 -0.486
O31 0.844 -0.196 -1.242

Bonds of each atom but hydrogen, with their lengths:
C1: C7 1.393, H11 1.080, C15 1.388
C2: C10 1.336, C19 1.491, H23 1.084
F4: C19 1.392
C5: H8 1.081, C16 1.387, C20 1.394
C7: C1 1.393, C20 1.392, H22 1.081
C10: C2 1.336, H9 1.084, C24 1.496
O14: C24 1.430, C29 1.393
C15: C1 1.388, H3 1.079, C16 1.393
C16: C5 1.387, C15 1.393, H25 1.081
C17: H26 1.080, H28 1.081, C30 1.329
C19: C2 1.491, F4 1.392, H6 1.088, H13 1.091
C20: C5 1.394, C7 1.392, O31 1.368
C24: C10 1.496, H12 1.090, O14 1.430, H18 1.089
C29: O14 1.393, H27 1.098, C30 1.496, O31 1.419
C30: C17 1.329, H21 1.082, C29 1.496
O31: C20 1.368, C29 1.419

Double bonds: C2=C10, C17=C30
Aromatic bonds: C1:C7, C1:C15, C5:C16, C5:C20, C7:C20, C15:C16

SMILES: C=C[C@H](OC/C=C\CF)Oc1ccccc1

Atoms in the order of the SMILES: C17, C30, C29, O14, C24, C10, C2, C19, F4, O31, C20, C7, C1, C15, C16, C5

atom x y z
C1 -0.399 2.384 0.367
C2 0.067 1.275 0.324
H3 0.890 -0.419 1.268
C4 -0.285 -1.080 -0.360
H5 1.570 -0.064 -0.299
O6 0.328 -2.281 -0.415
O7 -1.398 -0.889 -0.759
Br8 -1.111 4.026 0.426
H9 -0.303 -2.890 -0.820
C10 0.639 -0.061 0.268

Bonds of each atom but hydrogen, with their lengths:
C1: C2 1.204, Br8 1.791
C2: C1 1.204, C10 1.454
C4: O6 1.350, O7 1.198, C10 1.512
O6: C4 1.350, H9 0.966
O7: C4 1.198
Br8: C1 1.791
C10: C2 1.454, H3 1.091, C4 1.512, H5 1.090

Double bond: C4=O7
Triple bond: C1#C2

SMILES: O=C(O)CC#CBr

Atoms in the order of the SMILES: O7, C4, O6, C10, C2, C1, Br8